**Computed geometry (isolated molecules, Å, at the energy minimum)**

18
C6H6F4O2
C 1.3136 -1.2356 0.7773
C -1.2091 -1.0647 0.5702
H -1.8021 1.5833 -0.9959
O -2.0657 -0.1765 0.0196
O -1.5112 -1.8178 1.4421
H -1.6645 0.1108 -1.9836
C 0.4877 1.5959 0.2293
C 0.0779 0.4874 -0.7238
C -1.4185 0.5693 -1.0264
C 0.1446 -0.9168 -0.1233
F 2.4646 -0.9046 0.1706
F 0.2676 2.8047 -0.4142
F 1.3713 -2.5299 1.0645
H 0.1736 -1.6518 -0.9304
F 1.2667 -0.5593 1.9286
H 1.5425 1.5439 0.4861
H 0.6705 0.5723 -1.6320
H -0.1096 1.5892 1.1412
SMILES: O=C1OC[C@@H](CF)[C@H]1C(F)(F)F

52
C17H29FN2O2S
H -3.0171 -3.6485 -0.4242
C -1.0963 0.2293 -1.7520
O 1.3607 -1.9764 -0.4644
H -1.7473 -1.6177 -0.2089
H 2.6470 0.3525 -2.8256
N -0.8770 -2.1136 -0.1592
C 0.2645 -1.4451 -0.4475
H -2.5277 -4.8932 0.7282
H 2.6184 -0.0061 1.0286
H -0.2156 -4.8807 1.7112
C -0.1124 -3.8290 1.4424
H 0.6733 2.9477 -1.5067
C -0.2011 4.0002 2.4490
H 1.9915 2.3617 2.8664
H -1.5977 2.6460 1.7329
H -1.8961 1.4932 -3.0889
H -0.5177 -5.4363 -0.7001
C 2.2083 0.4541 1.9284
H -2.2102 2.4288 -0.7525
O 1.3082 0.5270 -1.3366
C -0.4320 -4.3791 -0.9531
H -2.0106 0.0105 -1.1770
H 0.9360 -3.6018 1.2699
H -1.2296 0.8212 0.6861
H -0.1965 4.1503 -0.5583
F -1.1963 -4.1552 -2.0930
C -0.1344 3.0857 -0.7891
C -0.9472 -3.5306 0.2005
H 1.5902 -1.0548 -2.6607
C 1.7510 2.6117 0.7258
H 2.2509 2.2478 -0.1698
H -0.8940 4.4167 3.1658
H -2.7845 -3.2404 1.2906
C -0.5781 3.0109 1.6409
H -1.0256 -0.5273 -2.5348
H 0.9634 0.4655 -3.3786
H 0.5986 -4.1246 -1.1843
C -0.1480 0.8625 0.5296
S 0.4555 0.0416 2.0373
H 0.7953 4.4187 2.4303
C -1.4167 2.6481 -1.4843
H 2.6662 -0.0162 2.7979
C 0.1042 0.0670 -0.7862
H 1.9104 3.6924 0.7568
H -1.7760 3.4724 -2.0992
C -2.4141 -3.8437 0.4615
C 2.4012 1.9595 1.9392
C 1.6272 0.0333 -2.6296
C 0.2411 2.3710 0.5347
H 3.4703 2.1859 1.9244
H -0.4636 -3.2195 2.2732
N -1.1701 1.5269 -2.3868
SMILES: C=C[C@@]12CCCS[C@@H]1[C@@](OC)(C(=O)NC(C)(C)CF)CNCC2

52
C17H29FN2O2S
C 0.3141 -2.4600 0.1759
H 3.0944 0.7485 -2.8575
H -2.6170 1.5230 3.3001
H -0.9567 0.5648 4.8877
H 1.7490 0.3909 1.8320
C 3.0346 0.9411 -0.7062
C -1.3822 -0.4259 4.7197
H -0.2103 -2.7096 1.1011
H -0.8303 -0.2120 -1.4676
H 1.0241 -3.2466 -0.0637
F -4.0559 0.3342 4.0520
H 2.6980 -2.8961 -2.8053
C -0.1521 1.9700 -3.7620
C -0.9797 -0.2449 1.0312
C 1.4281 -1.2672 -2.4473
H -0.6022 -1.1741 4.8635
C 2.6213 -1.8350 -2.6146
H 0.6113 2.7416 -3.6548
C -1.2486 2.2086 -2.7403
H -0.3287 -0.1567 -3.8412
O -2.0233 -0.4735 0.4430
H 2.1485 2.0866 -2.2611
H -1.7709 -2.6808 3.2744
H 4.0429 1.3549 -0.7744
H -0.4202 -2.3795 -0.6245
N 2.3021 1.6850 0.3133
H -3.4691 0.4771 2.1292
H 3.1280 -0.0954 -0.3830
H -0.5687 2.0701 -4.7675
C -1.9658 -0.5349 3.3182
H 0.6424 1.7273 1.5077
N -0.8768 -0.2396 2.3819
H -2.1612 -0.5936 5.4589
C 1.1136 0.2031 -2.2772
H -3.3631 -2.0994 3.7794
H 0.5501 -1.9014 -2.5278
H 1.8951 2.5069 -0.1106
C 2.3804 1.0345 -2.0815
H -1.6734 3.2074 -2.8309
H 1.2164 0.4395 -4.4083
H -2.0572 1.4828 -2.8501
C -2.5385 -1.9292 3.0896
H -2.9017 -2.0338 2.0705
S -0.5949 2.0962 -1.0660
H 3.5477 -1.2821 -2.5544
O 1.0787 -1.2738 0.3340
C 1.2729 0.9727 1.0367
C 0.0364 0.3854 -1.1700
C 0.4570 0.5780 -3.6360
H 0.0323 -0.0823 2.7793
C -3.0393 0.5329 3.1256
C 0.3686 -0.0360 0.2790
SMILES: C=C[C@@]12CCCS[C@@H]1[C@](OC)(C(=O)NC(C)(C)CF)CNCC2

34
C12H21N
C 0.0630 -1.2069 -1.7072
H 2.0157 3.7014 1.9423
H 0.7065 -0.5074 -2.2399
H 1.7635 0.6431 -0.3897
H 0.4806 3.2900 0.2669
C -2.0397 -0.9024 -1.1542
C 1.3853 2.7017 0.1127
H 3.3594 3.3141 0.8768
H 0.3988 -1.8178 0.9974
H -1.5178 -2.5186 -2.5956
H 0.6419 -2.1028 -1.4815
H -3.3594 -1.4427 0.4622
C 1.0402 1.2121 0.2187
H 1.7780 2.9474 -0.8727
H 1.2727 -0.0289 1.8562
H 2.6891 1.6786 3.0146
H -1.8762 -3.1816 1.3387
H -1.0725 1.3003 0.4730
H -1.0750 -3.3446 -0.2183
C -1.5630 -2.6328 0.4519
H -2.6708 -0.0388 -1.3605
H -1.4568 -0.9002 -3.3010
H -0.5342 1.4107 -1.2006
H 3.3778 1.0434 1.5103
C 2.4000 2.9583 1.2470
C -0.3665 0.8862 -0.2537
C -0.6127 -1.4749 0.7676
N 1.2521 0.9598 1.6461
C -1.3003 -1.4708 -2.3880
C -0.6589 -0.5860 -0.4784
C -2.7219 -1.9417 -0.2711
C 2.5326 1.5986 1.9405
H -0.9855 -0.9157 1.6301
H -3.3463 -2.6312 -0.8408
SMILES: C1CN[C@@H](C[C@@]23CCC[C@@H]2CC3)C1

43
C14H21ClFN5O
H 0.5045 2.3218 1.0049
C 3.3392 -3.3419 -0.5965
C -0.1648 -0.0877 0.4008
H -3.0150 1.6282 -0.4298
H 1.2303 0.6221 -3.0146
C -1.7169 1.4427 1.7935
H -0.9722 1.2825 2.5746
H 2.5715 -5.1837 1.0243
C 1.7316 -4.5063 0.8967
H -3.0830 3.1114 1.3746
H 3.8716 -2.3976 -0.6231
N 1.8242 -1.1011 -0.3845
Cl -0.2356 4.9437 1.0052
H 4.0145 -4.1246 -0.2615
C 1.0341 -0.0441 -0.3367
C -0.2330 2.3343 0.1928
C -2.8461 -0.4939 -0.6791
H 2.6464 0.1152 -2.3985
C -1.1525 3.4856 0.5430
C 0.5174 2.3322 -1.1175
H -3.6923 -0.4646 -1.3647
H 2.3988 1.5298 -0.5082
C 1.4213 -2.1794 0.3154
H -2.1251 -1.2092 -1.0870
N 2.2339 -3.2637 0.3385
H 3.0019 -3.5773 -1.6101
N 2.0093 0.9017 -2.4299
C -2.2273 0.9011 -0.6255
N -0.5123 -1.2024 1.0368
F -1.9129 3.8424 -0.5454
H 1.2656 -4.3206 1.8581
H -0.1679 2.2000 -1.9554
C 1.5336 1.1903 -1.0866
O -3.3442 -0.9541 0.5607
H -2.5952 0.8503 2.0293
H 1.0419 3.2726 -1.2821
H 0.9901 -4.9751 0.2446
H -1.8765 3.4849 2.5979
N 0.2672 -2.2687 1.0090
H -1.8480 1.1174 -1.6269
C -2.0486 2.9475 1.6704
C -1.1051 1.0852 0.4256
H -2.5743 -1.2467 1.0670
SMILES: CN(C)c1nnc2c(n1)[C@@H](N)C[C@@H]1[C@]2(CCO)CC[C@@]1(F)Cl

29
C7H17N3O2
H -1.3636 -1.5070 0.2362
C 0.3643 1.7577 -0.4238
N 0.9509 -1.5940 2.4046
C -0.9591 1.8711 0.3508
H -1.7355 2.2459 -0.3175
C 0.7247 0.3389 -0.8589
H 2.0242 0.0647 0.8271
N -1.4254 0.5776 0.8209
H 1.7891 -1.3832 -0.1235
H -0.4368 3.1799 -3.2766
C -0.4056 2.3164 -2.6184
C 0.2488 -1.0196 1.3028
H 0.0336 1.4753 -3.1589
H -0.9225 -3.8733 -0.0347
N -0.7032 -1.9960 0.8257
H 0.6213 -3.6031 0.7717
H -2.2792 0.7034 1.3518
H 1.1715 2.1126 0.2170
O -0.5067 0.1017 1.8155
O 0.3750 2.6882 -1.5035
H 1.5113 0.4380 -1.6094
C 1.2727 -0.5144 0.2831
H 0.3282 -2.9078 -0.8289
H 1.5730 -0.9169 2.8240
C -0.1328 -3.1446 0.1368
H 0.2754 -1.8932 3.0958
H -0.1214 -0.1586 -1.3359
H -0.8425 2.5889 1.1670
H -1.4298 2.0514 -2.3409
SMILES: CN[C@@]1(N)CC[C@@H](OC)CNO1